Computed bonds broken and formed (gas phase, 298.15 K, bond dissociation enthalpies in kcal/mol, from a machine-learned potential, ±0.6 kcal/mol)

O=C(CS)NCc1ccccc1 + N → NNCc1ccccc1 + O=CCS
Broken: N-C in O=C(CS)NCc1ccccc1 98.7, N-H in N 107.2
Formed: N-N in NNCc1ccccc1 65.4, C-H in O=CCS 89.7
ΔH = 205.9 - 155.1 = 50.8 kcal/mol